**Computed reaction enthalpies from bond strengths (isolated molecules, 298.15 K, bond dissociation enthalpies in kJ/mol, machine-learned potential, ±2 kJ/mol)**

C=CC1CCCC(C)N1 + hydrogen fluoride, F → fluoromethane, CF + C=CC1CCCCN1; broken C-C in C=CC1CCCC(C)N1 351, F-H in hydrogen fluoride, F 570; formed C-F in fluoromethane, CF 461, C-H in C=CC1CCCCN1 385; ΔH 921 - 846 = 75 kJ/mol